**Bonds broken and formed (computed, gas phase, 298.15 K, bond dissociation enthalpies in kcal/mol, from a machine-learned potential, ±0.6 kcal/mol)**

CC(=O)c1cc(S(C)(=O)=O)on1 + ClCl → CC(=O)Cl + CS(=O)(=O)c1cc(Cl)no1; broken C-C in CC(=O)c1cc(S(C)(=O)=O)on1 101.6, Cl-Cl in ClCl 57.8; formed C-Cl in CC(=O)Cl 84.2, C-Cl in CS(=O)(=O)c1cc(Cl)no1 95.8; ΔH 159.4 - 180.0 = -20.6 kcal/mol

CC(C)(C)c1cc(Cc2ccccc2)no1 + O → CC(C)(C)O + c1ccc(Cc2ccon2)cc1; broken C-C in CC(C)(C)c1cc(Cc2ccccc2)no1 109.0, O-H in O 118.6; formed C-O in CC(C)(C)O 96.1, C-H in c1ccc(Cc2ccon2)cc1 118.3; ΔH 227.6 - 214.4 = 13.2 kcal/mol